Computed reaction enthalpies from bond strengths (gas phase, 298.15 K, bond dissociation enthalpies in kJ/mol, ±2 kJ/mol)

CN=CCS(C)(=O)=O + chloromethane (CCl) -> methane (C) + CN=C(Cl)CS(C)(=O)=O: ΔH -34.5 kJ/mol
  broken: H-C in CN=CCS(C)(=O)=O 412.3, C-Cl in chloromethane (CCl) 349.7
  formed: H-C in methane (C) 438.0, C-Cl in CN=C(Cl)CS(C)(=O)=O 358.5

Cc1nc(C(C)C)c[nH]1 + water (O) -> CC(C)c1c[nH]c(CO)n1 + hydrogen ([H][H]): ΔH 93.8 kJ/mol
  broken: C-H in Cc1nc(C(C)C)c[nH]1 374.3, O-H in water (O) 496.4
  formed: C-O in CC(C)c1c[nH]c(CO)n1 341.5, H-H in hydrogen ([H][H]) 435.4

COc1ccc(C2C(=O)OCC2C(C)(C)C)cc1 + hydrogen bromide (Br) -> bromomethane (CBr) + COc1ccc(C2C(=O)OCC2C(C)C)cc1: ΔH 26.6 kJ/mol
  broken: C-C in COc1ccc(C2C(=O)OCC2C(C)(C)C)cc1 357.7, Br-H in hydrogen bromide (Br) 364.7
  formed: C-Br in bromomethane (CBr) 293.5, C-H in COc1ccc(C2C(=O)OCC2C(C)C)cc1 402.3

CC(C)(S)CC(N)=O + hydrogen chloride (Cl) -> CC(S)(Cl)CC(N)=O + methane (C): ΔH 18.6 kJ/mol
  broken: C-C in CC(C)(S)CC(N)=O 346.0, Cl-H in hydrogen chloride (Cl) 431.1
  formed: C-Cl in CC(S)(Cl)CC(N)=O 320.5, C-H in methane (C) 438.0